Calculated length of the C=O bond by substituent (isolated molecules):

substituent: molecule, length of the C=O bond (Å)
nitro: CS(=O)(=O)CNC(=O)NC[N+](=O)[O-], 1.214
cyano: CS(=O)(=O)CNC(=O)NCC#N, 1.216
methylthio: CSCNC(=O)NCS(C)(=O)=O, 1.219
methylsulfonyl: CS(=O)(=O)CNC(=O)NCS(C)(=O)=O, 1.220
hydroxy: CS(=O)(=O)CNC(=O)NCO, 1.222